# Calculated bond dissociation enthalpy by substituent (gas phase, 298.15 K, ±0.02 eV)

substituent	molecule	product	bond dissociation enthalpy (eV)
methylsulfonyl	CC(C)(C)CC(N)CS(C)(=O)=O	CC(C)(C)C[C](N)CS(C)(=O)=O + [H]	3.767
mercapto	CC(C)(C)CC(N)CS	CC(C)(C)C[C](N)CS + [H]	3.805
methylthio	CSCC(N)CC(C)(C)C	CSC[C](N)CC(C)(C)C + [H]	3.809
trifluoromethyl	CC(C)(C)CC(N)CC(F)(F)F	CC(C)(C)C[C](N)CC(F)(F)F + [H]	3.828
formyl	CC(C)(C)CC(N)CC=O	CC(C)(C)C[C](N)CC=O + [H]	3.833
tert-butyl	CC(C)(C)CC(N)CC(C)(C)C	CC(C)(C)C[C](N)CC(C)(C)C + [H]	3.839
carbamoyl	CC(C)(C)CC(N)CC(N)=O	CC(C)(C)C[C](N)CC(N)=O + [H]	3.873
ethyl	CCCC(N)CC(C)(C)C	CCC[C](N)CC(C)(C)C + [H]	3.889
methyl	CCC(N)CC(C)(C)C	CC[C](N)CC(C)(C)C + [H]	3.895
benzyl	CC(C)(C)CC(N)CCc1ccccc1	CC(C)(C)C[C](N)CCc1ccccc1 + [H]	3.928
acetamido	CC(=O)NCC(N)CC(C)(C)C	CC(=O)NC[C](N)CC(C)(C)C + [H]	3.931
hydroxy	CC(C)(C)CC(N)CO	CC(C)(C)C[C](N)CO + [H]	3.943

substituent	molecule	product	bond dissociation enthalpy (eV)
carbamoyl	NC(=O)c1cccc(NCCc2ccccc2)c1	NC(=O)c1[c]ccc(NCCc2ccccc2)c1 + [H]	4.860
dimethylamino	CN(C)c1cccc(NCCc2ccccc2)c1	CN(C)c1[c]ccc(NCCc2ccccc2)c1 + [H]	4.865
isopropyl	CC(C)c1cccc(NCCc2ccccc2)c1	CC(C)c1[c]ccc(NCCc2ccccc2)c1 + [H]	4.906
vinyl	C=Cc1cccc(NCCc2ccccc2)c1	C=Cc1[c]ccc(NCCc2ccccc2)c1 + [H]	4.908
methyl	Cc1cccc(NCCc2ccccc2)c1	Cc1[c]ccc(NCCc2ccccc2)c1 + [H]	4.922
aminomethyl	NCc1cccc(NCCc2ccccc2)c1	NCc1[c]ccc(NCCc2ccccc2)c1 + [H]	4.924
ethyl	CCc1cccc(NCCc2ccccc2)c1	CCc1[c]ccc(NCCc2ccccc2)c1 + [H]	4.924
methoxy	COc1cccc(NCCc2ccccc2)c1	COc1[c]ccc(NCCc2ccccc2)c1 + [H]	4.928
amino	Nc1cccc(NCCc2ccccc2)c1	Nc1[c]ccc(NCCc2ccccc2)c1 + [H]	4.955
carboxy	O=C(O)c1cccc(NCCc2ccccc2)c1	O=C(O)c1[c]ccc(NCCc2ccccc2)c1 + [H]	4.980
bromo	Brc1cccc(NCCc2ccccc2)c1	Brc1[c]ccc(NCCc2ccccc2)c1 + [H]	4.986
nitro	O=[N+]([O-])c1cccc(NCCc2ccccc2)c1	O=[N+]([O-])c1[c]ccc(NCCc2ccccc2)c1 + [H]	5.051